Bonds broken and formed, calculated (isolated molecules, 298.15 K, bond dissociation enthalpies in kJ/mol, ±2 kJ/mol):

NCCNc1ccccc1 + F (hydrogen fluoride) → NCCF + Nc1ccccc1 (aniline); broken C-N in NCCNc1ccccc1 315, F-H in F (hydrogen fluoride) 570; formed C-F in NCCF 477, N-H in Nc1ccccc1 (aniline) 380; ΔH 885 - 857 = 28 kJ/mol